Geometry, calculated (gas phase, Å, at the energy minimum)

29
C8H16FNO2S
H 1.7345 -1.5082 -1.3269
H -1.3326 0.0223 1.2488
H -0.8835 2.7188 2.5867
S -0.3344 -2.5730 0.3707
C 1.5539 0.6584 -1.3401
C -1.6945 -2.8417 -0.7213
C 0.4754 1.7248 -1.1625
H 0.9639 -0.8140 0.8961
H -1.6252 0.0154 -0.4977
C -0.8661 0.1515 0.2743
H -1.9997 -3.8685 -0.5321
C 0.5609 1.9562 1.3572
H 1.3786 1.2464 1.4931
N -0.2410 1.9378 2.5759
H 2.0330 0.7554 -2.3142
H 0.9272 2.7167 -1.2149
F 0.0708 -0.9208 -2.2791
H -1.3671 -2.7136 -1.7471
H 0.3441 2.0274 3.3944
C 0.2280 -0.8957 0.0893
H -0.2256 1.6498 -1.9950
C -0.2922 1.5682 0.1514
H 2.3366 0.7630 -0.5856
H 1.0242 2.9288 1.1504
C 0.9749 -0.7358 -1.2228
O 0.7344 -3.4461 -0.0266
H -1.1397 2.2605 0.1314
O -0.8389 -2.6245 1.7126
H -2.4998 -2.1594 -0.4664
SMILES: CS(=O)(=O)[C@@H]1C[C@@H](CN)CC[C@@H]1F